**Isomers of C7H14Si (calculated, gas phase, 298.15 K, from a machine-learned potential, ±0.8 kJ/mol)**

isomer	enthalpy above the lowest of these (kJ/mol)
CC/C=C(\[SiH3])C1CC1	1
CC/C=C(/[SiH3])C1CC1	0